**Geometry (computed, gas phase, Å, at the energy minimum)**

9
C3HN3O2
O 0.9469 0.9673 -0.0377
C 1.8582 0.0344 -0.4504
O -1.2396 0.8668 0.4842
N 0.0067 -1.0367 -0.2056
N -3.3367 -0.3999 0.7305
C -0.1375 0.2001 0.0777
H 2.8633 0.3642 -0.6336
N 1.3658 -1.1443 -0.5641
C -2.3271 0.1481 0.5990

Structure: N#COc1nnco1

15
C4H4BrN5O
N 0.2858 -0.5036 -0.3754
H 2.3659 -0.9411 1.3529
C 1.4656 -1.3815 -0.4203
C -1.1249 1.0761 -0.1215
N -4.1430 2.5126 -0.0303
N 2.0078 -1.7396 0.8499
N -0.9388 -1.0150 -0.5298
C -2.9966 2.3593 0.0178
Br 1.6860 1.9069 0.1840
N -1.8086 -0.0411 -0.3769
O -1.6978 2.3026 0.0951
H 1.3337 -2.2220 1.4260
C 0.2207 0.8213 -0.1082
H 2.2204 -0.8703 -1.0119
H 1.1237 -2.2645 -0.9514

Structure: N#COc1nnn(CN)c1Br

16
C7H2F3NO2S
C 1.4452 -1.1518 0.6934
S 2.2168 0.3222 0.3185
N 2.7055 3.5947 -0.7401
C -0.7478 -2.3171 0.6792
H 2.0031 -1.9794 1.0985
C -1.7426 0.4104 -0.4902
O -0.3000 -3.3417 1.1392
F -2.1672 -0.4488 -1.4260
C 0.7229 0.9892 -0.2124
C 1.7335 2.9642 -0.7115
F -1.9090 1.6388 -0.9647
C -0.3251 0.1261 -0.1101
O 0.6288 2.2830 -0.6913
F -2.5574 0.2666 0.5632
H -1.8135 -2.2236 0.4302
C 0.1067 -1.1329 0.4241

Structure: N#COc1scc(C=O)c1C(F)(F)F

22
C8H8ClN3OS
H -1.8107 -0.8805 -1.9399
C -1.2889 1.0222 2.2847
C -1.6080 0.0183 -0.0052
H 3.3788 0.1619 -2.5060
S 0.8943 -1.0401 -3.0214
N 2.5038 0.1851 -0.8268
H -0.8799 2.0005 2.5329
C 0.6000 0.6385 0.6303
N -1.0151 0.1232 3.4019
H -1.3550 -0.8061 3.1907
C 0.2289 -0.3980 -1.4997
Cl 1.7031 1.3263 1.7862
N -1.0164 -3.0875 -3.5705
C -0.7546 0.5635 0.9497
C 1.1201 0.1683 -0.5799
H -0.0174 0.0435 3.5489
H -2.6671 -0.0370 0.2069
H -2.3685 1.1387 2.1989
C -0.2484 -2.2549 -3.3119
O 2.7673 0.7848 -2.1016
H 2.9634 0.7800 -0.1487
C -1.1297 -0.4509 -1.2197

Structure: N#CSc1ccc(CN)c(Cl)c1NO